Computed electron affinities of radicals (isolated molecules, 298.15 K, from a machine-learned potential, ±2 kJ/mol)

radical: anion | electron affinity (kJ/mol)
- [CH2]C(=O)OC(N)C(=O)OCS: [CH2-]C(=O)OC(N)C(=O)OCS | 225
- CC(=O)O[C](N)C(=O)OCS: CC(=O)O[C-](N)C(=O)OCS | 152
- CC(=O)OC(N)C(=O)OC[S]: CC(=O)OC(N)C(=O)OC[S-] | 255
- [CH2]C(=O)OC(N)C(=O)OCS(C)(=O)=O: [CH2-]C(=O)OC(N)C(=O)OCS(C)(=O)=O | 253
- CC(=O)O[C](N)C(=O)OCS(C)(=O)=O: CC(=O)O[C-](N)C(=O)OCS(C)(=O)=O | 198
- CC(=O)OC(N)C(=O)O[CH]S(C)(=O)=O: CC(=O)OC(N)C(=O)O[CH-]S(C)(=O)=O | 231
- [CH2]S(=O)(=O)COC(=O)C(N)OC(C)=O: [CH2-]S(=O)(=O)COC(=O)C(N)OC(C)=O | 256
- [CH2]C(=O)OC(N)C(=O)OCc1ccccc1: [CH2-]C(=O)OC(N)C(=O)OCc1ccccc1 | 215
- CC(=O)O[C](N)C(=O)OCc1ccccc1: CC(=O)O[C-](N)C(=O)OCc1ccccc1 | 149
- [CH2]C(=O)OCOC(=O)C(C)N: [CH2-]C(=O)OCOC(=O)C(C)N | 214
- C[C](N)C(=O)OCOC(C)=O: CC(=O)OCOC(=O)[C-](C)N | 127
- CC(=O)OCOC(=O)C(C)[NH]: CC(=O)OCOC(=O)C(C)[NH-] | 136
- [CH2]C(=O)OCOC(=O)C(N)Br: [CH2-]C(=O)OCOC(=O)C(N)Br | 222
- CC(=O)OCOC(=O)[C](N)Br: CC(=O)OCOC(=O)[C-](N)Br | 170
- [CH2]C(=O)OCOC(=O)C(N)C#N: [CH2-]C(=O)OCOC(=O)C(N)C#N | 266
- CC(=O)OCOC(=O)[C](N)C#N: CC(=O)OCOC(=O)[C-](N)C#N | 225
- CC(=O)OCOC(=O)C([NH])C#N: CC(=O)OCOC(=O)C([NH-])C#N | 232
- [CH2]C(=O)OCOC(=O)C(N)C(=O)O: [CH2-]C(=O)OCOC(=O)C(N)C(=O)O | 228
- CC(=O)OCOC(=O)[C](N)C(=O)O: CC(=O)OCOC(=O)[C-](N)C(=O)O | 217
- [CH2]C(=O)OCOC(=O)C(N)C(C)(C)C: [CH2-]C(=O)OCOC(=O)C(N)C(C)(C)C | 222
- CC(=O)OCOC(=O)[C](N)C(C)(C)C: CC(=O)OCOC(=O)[C-](N)C(C)(C)C | 124
- CC(=O)OCOC(=O)C([NH])C(C)(C)C: CC(=O)OCOC(=O)C([NH-])C(C)(C)C | 156
- [CH2]C(=O)OCOC(=O)C(N)C(C)=O: [CH2-]C(=O)OCOC(=O)C(N)C(C)=O | 251
- CC(=O)OCOC(=O)[C](N)C(C)=O: CC(=O)OCOC(=O)[C-](N)C(C)=O | 201
- CC(=O)OCOC(=O)C([NH])C(C)=O: CC(=O)OCOC(=O)C([NH-])C(C)=O | 179
- [CH2]C(=O)C(N)C(=O)OCOC(C)=O: [CH2-]C(=O)C(N)C(=O)OCOC(C)=O | 242
- [CH2]C(=O)OCOC(=O)C(N)C(F)(F)F: [CH2-]C(=O)OCOC(=O)C(N)C(F)(F)F | 245
- CC(=O)OCOC(=O)[C](N)C(F)(F)F: CC(=O)OCOC(=O)[C-](N)C(F)(F)F | 203
- CC(=O)OCOC(=O)C([NH])C(F)(F)F: CC(=O)OCOC(=O)C([NH-])C(F)(F)F | 200
- [CH2]C(=O)OCOC(=O)C(N)C(N)=O: [CH2-]C(=O)OCOC(=O)C(N)C(N)=O | 270
- CC(=O)OCOC(=O)[C](N)C(N)=O: CC(=O)OCOC(=O)[C-](N)C(N)=O | 190
- CC(=O)OCOC(=O)C([NH])C(N)=O: CC(=O)OCOC(=O)C([NH-])C(N)=O | 199
- CC(=O)OCOC(=O)C(N)C([NH])=O: CC(=O)OCOC(=O)C(N)C([NH-])=O | 354
- [CH2]C(=O)OCOC(=O)C(N)CO: [CH2-]C(=O)OCOC(=O)C(N)CO | 249
- CC(=O)OCOC(=O)[C](N)CO: CC(=O)OCOC(=O)[C-](N)CO | 149
- CC(=O)OCOC(=O)C([NH])CO: CC(=O)OCOC(=O)C([NH-])CO | 172
- CC(=O)OCOC(=O)C(N)C[O]: CC(=O)OCOC(=O)C(N)C[O-] | 251